Electron affinities of radicals, computed (gas phase, 298.15 K, ±0.02 eV):

radical: anion; electron affinity (eV)
- [CH2]C(=O)c1ccc(N)s1: [CH2-]C(=O)c1ccc(N)s1; 1.979
- [CH2]C(=O)c1ccc(F)s1: [CH2-]C(=O)c1ccc(F)s1; 2.277